## Computed conformers of CC[C@@H]1CC[C@@H](F)[C@H](Cc2ccccc2)C1 (isolated molecules, atoms numbered as in the SMILES, hydrogens last, ±0.004 eV)

conformer	shape	energy above the lowest (eV)
1	C1-C2-C3-C4 -174°; C6-C8-C9-C10 173°; C8-C9-C10-C11 104°; C2 on C3 equatorial; F7 on C6 equatorial; C9 on C8 equatorial	0.000
2	C1-C2-C3-C4 -64°; C6-C8-C9-C10 -60°; C8-C9-C10-C11 88°; C2 on C3 equatorial; F7 on C6 equatorial; C9 on C8 equatorial	0.003
3	C1-C2-C3-C4 -62°; C6-C8-C9-C10 173°; C8-C9-C10-C11 105°; C2 on C3 equatorial; F7 on C6 equatorial; C9 on C8 equatorial	0.005
4	C1-C2-C3-C4 64°; C6-C8-C9-C10 173°; C8-C9-C10-C11 104°; C2 on C3 equatorial; F7 on C6 equatorial; C9 on C8 equatorial	0.042